# Enthalpies of isomers, calculated (gas phase, 298.15 K, ±0.3 kcal/mol)

## C7H7NO2

isomer,ΔH relative to the lowest isomer listed (kcal/mol)
O=Cc1cc(CO)ccn1,28.0
COC(=O)c1ccncc1,15.6
Cc1ccc(C(=O)O)nc1,0.0
CC(=O)Oc1ccncc1,14.6
CC(=O)c1ccc(O)cn1,16.8
CC(=O)c1ccc(O)nc1,8.9
COc1cc(C=O)ccn1,28.3
O=Cc1ccnc(CO)c1,26.8

## C13H11F3O

isomer,ΔH relative to the lowest isomer listed (kcal/mol)
C=C(/C=C/C(C)=O)c1ccc(C(F)(F)F)cc1,0.0
C=C(/C=C\C(C)=O)c1ccc(C(F)(F)F)cc1,4.9

## C10H16NO2P

isomer,ΔH relative to the lowest isomer listed (kcal/mol)
CO/C(CP(C)C)=N\Cc1ccco1,3.7
CO/C(CP(C)C)=N/Cc1ccco1,0.0